Calculated conformers (gas phase, atoms numbered as in the SMILES, hydrogens last, from a machine-learned potential, ±0.1 kcal/mol)

C=C[C@H]1CCC=C[C@@H]1CC

| conformer | shape | relative energy (kcal/mol) |
| --- | --- | --- |
| 1 | C1-C2-C3-C4 118°; C7-C8-C9-C10 -63° | 0.00 |
| 2 | C1-C2-C3-C4 118°; C7-C8-C9-C10 68° | 0.07 |
| 3 | C1-C2-C3-C4 -11°; C7-C8-C9-C10 -65° | 1.08 |
| 4 | C1-C2-C3-C4 114°; C7-C8-C9-C10 168° | 1.15 |
| 5 | C1-C2-C3-C4 -114°; C7-C8-C9-C10 73° | 1.17 |

C=C[C@H]1CCC=C[C@@H]1P(C)C

| conformer | shape | relative energy (kcal/mol) |
| --- | --- | --- |
| 1 | C1-C2-C3-C4 113°; C7-C8-P9-C10 157° | 0.00 |
| 2 | C1-C2-C3-C4 -3°; C7-C8-P9-C10 59° | 1.00 |
| 3 | C1-C2-C3-C4 117°; C7-C8-P9-C10 58° | 1.02 |
| 4 | C1-C2-C3-C4 113°; C7-C8-P9-C10 65° | 1.20 |
| 5 | C1-C2-C3-C4 -117°; C7-C8-P9-C10 66° | 1.44 |

C=C[C@H]1CCC=C[C@@H]1c1ccc(C(F)(F)F)cc1

| conformer | shape | relative energy (kcal/mol) |
| --- | --- | --- |
| 1 | C1-C2-C3-C4 125°; C7-C8-C9-C10 -50°; C11-C12-C13-F14 -93° | 0.00 |
| 2 | C1-C2-C3-C4 -7°; C7-C8-C9-C10 133°; C11-C12-C13-F14 -152° | 0.44 |
| 3 | C1-C2-C3-C4 -114°; C7-C8-C9-C10 113°; C11-C12-C13-F14 -84° | 1.62 |
| 4 | C1-C2-C3-C4 -80°; C7-C8-C9-C10 134°; C11-C12-C13-F14 43° | 2.07 |

C=C[C@H]1CCC=C[C@@H]1c1ccc(C)cc1

| conformer | shape | relative energy (kcal/mol) |
| --- | --- | --- |
| 1 | C1-C2-C3-C4 124°; C7-C8-C9-C10 -52° | 0.00 |
| 2 | C1-C2-C3-C4 -6°; C7-C8-C9-C10 -52° | 0.18 |
| 3 | C1-C2-C3-C4 -118°; C7-C8-C9-C10 -31° | 1.06 |
| 4 | C1-C2-C3-C4 -113°; C7-C8-C9-C10 -65° | 1.51 |
| 5 | C1-C2-C3-C4 -116°; C7-C8-C9-C10 -67° | 1.52 |